Calculated geometry (gas phase, Å, at the energy minimum)

25
C8H11N3O2S
C -0.6584 0.1172 -1.8354
H 2.4573 -1.0212 2.7786
C 0.5649 -0.4958 1.7928
C 1.5729 -0.4171 -1.7430
H 2.4861 -0.5735 -2.3047
C 2.6442 -0.9440 0.5854
H 3.6094 -0.5087 0.3315
C 1.5482 -0.5534 -0.3691
H -3.0518 2.3347 -0.3508
H -1.5042 0.3723 -3.6124
O -2.2411 -0.0499 1.7215
C 0.3512 -0.3177 0.3092
H 0.0543 0.2517 2.3914
C -0.7815 0.0112 -0.4262
N -1.7069 0.5044 -2.6358
H -2.5682 2.3482 1.2690
N -2.4084 1.9833 0.3421
H 2.4031 0.5927 2.0767
C 2.0960 -0.4434 1.9308
O -3.3566 -0.1614 -0.4939
H 0.1640 -1.4651 2.0965
H -2.6217 0.2075 -2.3366
S -2.3180 0.3451 0.3535
N 0.5000 -0.0871 -2.4658
H 2.7652 -2.0302 0.5946

Structure: Nc1ncc2c(c1S(N)(=O)=O)CCC2

18
C8H7N3
C -0.3531 2.1062 -0.4199
C -0.7608 -2.3592 0.9288
C 1.3220 -1.6033 -0.0175
H 2.3424 -1.7767 -0.3341
H -1.8481 3.4659 -0.4404
H 0.9862 -3.6030 0.6432
H -1.3453 -3.1629 1.3546
C -0.5635 -0.0581 0.2372
N -1.1206 1.1736 0.0993
C 1.4627 0.7830 -0.7195
C 0.7638 -0.3154 -0.1660
C -1.3223 -1.1143 0.7917
C 0.5694 -2.6137 0.5239
H -2.3381 -0.9109 1.0978
N -0.8541 3.3681 -0.5266
N 0.9404 1.9728 -0.8529
H -0.3659 3.9931 -1.1395
H 2.4851 0.6548 -1.0601

Structure: Nc1ncc2ccccc2n1

34
C11H13N7O3
O -0.1262 1.8583 -2.3540
H 5.1002 -1.1356 0.4412
C 0.3544 1.0049 -1.6155
H -0.9242 -0.9162 5.1702
H -3.5303 1.0638 -0.1814
O -1.2159 -1.0878 4.2726
H -1.9091 2.1879 -2.1660
C 2.6811 1.6553 -2.2570
N -0.6740 -0.0016 3.5671
N 4.5378 0.5223 -1.2644
N -0.3346 0.1593 -0.8368
H 3.4994 -1.5782 0.8942
C 1.8500 0.8438 -1.5071
C -0.9868 -0.0357 2.3237
H -2.3056 -2.3942 3.0871
H -3.3632 -2.5438 -0.8097
H -0.5776 0.7889 1.7565
C -2.5509 1.3155 -0.5851
O -2.7768 2.0446 -1.7588
C 4.0443 1.4410 -2.0865
C -1.7850 -1.0004 1.5953
C 3.6356 -0.2110 -0.5938
C -2.1235 -1.0115 0.2427
H -2.0161 1.9042 0.1708
N 4.1246 -1.1865 0.2158
N -3.0412 -2.8312 1.2355
H 4.7716 2.0314 -2.6284
H 0.2349 -0.5218 -0.3547
H -2.1233 -0.3904 -1.7800
H 2.2771 2.4010 -2.9212
N 2.3056 -0.0921 -0.6730
N -2.3606 -2.1110 2.1254
C -1.7899 -0.0047 -0.8126
C -2.9018 -2.1686 0.0880

Structure: Nc1nccc(C(=O)N[C@H](CO)c2cn[nH]c2/C=N\O)n1

29
C9H12F3N3O2
C -1.4742 -0.7509 -0.0601
F -1.2300 1.1514 -2.0529
H 3.9618 1.1392 -0.0692
C 0.3495 -2.2741 0.0222
H 1.3997 -2.5187 0.0257
H 2.3867 -0.3790 1.1039
H 3.2082 3.2437 0.7510
N -1.9175 -3.0878 0.1678
H -4.2041 -2.4165 0.5285
C -2.2723 1.1234 -1.2280
N -3.7096 -1.6364 0.1322
F -3.2578 0.4930 -1.8610
C 2.1767 -0.0114 0.0907
H 2.6405 2.0092 1.8899
H -0.2729 -4.3067 0.1864
H 2.6705 1.6825 -1.1352
C -2.3492 -1.8251 0.0890
C -0.5972 -3.2757 0.1210
H 0.9406 3.4610 1.2875
H 2.5815 -0.7461 -0.6073
H 0.3668 1.0314 0.0478
F -2.6568 2.3684 -0.9937
H -4.0326 -0.7289 0.4159
N 0.7549 0.1198 -0.1378
C 2.5326 2.3939 0.8712
O -1.9797 0.5626 -0.0319
C 2.8868 1.3151 -0.1308
O 1.1863 2.8038 0.6349
C -0.0894 -0.9410 -0.0577

Structure: Nc1nccc(NCCCO)c1OC(F)(F)F